# Computed enthalpies of isomers of C9H12ClNO2 (gas phase, 298.15 K, machine-learned potential, ±0.2 kcal/mol)

isomer: ΔH relative to the lowest isomer listed (kcal/mol)
O[C@@H](CCCl)[C@@H](O)c1ccncc1: 0.2
O[C@H](CCCl)[C@@H](O)c1ccncc1: 0.0